**Enthalpies of homolysis (calculated, gas phase, 298.15 K, machine-learned potential, ±2 kJ/mol)**

CC(=O)OC(N)C(=O)OCN(C)C

| bond | radicals formed | enthalpy of homolysis (kJ/mol) |
| --- | --- | --- |
| C-O | CC([O])=O + CN(C)COC(=O)[CH]N | 304.5 |
| C-N | C[N]COC(=O)C(N)OC(C)=O + methyl radical, [CH3] | 344.5 |
| C-N | CC(=O)O[CH]C(=O)OCN(C)C + amino radical, [NH2] | 353.2 |
| C-N | [CH2]OC(=O)C(N)OC(C)=O + C[N]C | 354.5 |
| C-C | CC(=O)O[CH]N + CN(C)CO[C]=O | 359.6 |
| C-H | CC(=O)O[C](N)C(=O)OCN(C)C + hydrogen atom, [H] | 360.9 |
| C-O | CC(=O)OC(N)C([O])=O + [CH2]N(C)C | 363.7 |
| C-C | methyl radical, [CH3] + CN(C)COC(=O)C(N)O[C]=O | 394.5 |
| C-H | [CH2]N(C)COC(=O)C(N)OC(C)=O + hydrogen atom, [H] | 398.7 |
| C-H | CC(=O)OC(N)C(=O)O[CH]N(C)C + hydrogen atom, [H] | 400.9 |
| C-H | [CH2]C(=O)OC(N)C(=O)OCN(C)C + hydrogen atom, [H] | 412.9 |
| C-O | acetyl radical, C[C]=O + CN(C)COC(=O)C(N)[O] | 416.7 |
| C-O | CC(=O)OC(N)[C]=O + CN(C)C[O] | 422.8 |
| N-H | CC(=O)OC([NH])C(=O)OCN(C)C + hydrogen atom, [H] | 432.7 |

CC(=O)OC(N)C(=O)OCS

| bond | radicals formed | enthalpy of homolysis (kJ/mol) |
| --- | --- | --- |
| C-O | CC([O])=O + N[CH]C(=O)OCS | 297.1 |
| C-S | [CH2]OC(=O)C(N)OC(C)=O + sulfanyl radical, [SH] | 313.2 |
| C-N | CC(=O)O[CH]C(=O)OCS + amino radical, [NH2] | 348.6 |
| C-O | CC(=O)OC(N)C([O])=O + [CH2]S | 351.1 |
| C-H | CC(=O)O[C](N)C(=O)OCS + hydrogen atom, [H] | 353.4 |
| S-H | CC(=O)OC(N)C(=O)OC[S] + hydrogen atom, [H] | 367.3 |
| C-C | CC(=O)O[CH]N + O=[C]OCS | 368.6 |
| C-C | methyl radical, [CH3] + NC(O[C]=O)C(=O)OCS | 397.2 |
| C-H | CC(=O)OC(N)C(=O)O[CH]S + hydrogen atom, [H] | 403.1 |
| C-O | CC(=O)OC(N)[C]=O + [O]CS | 418.1 |
| C-H | [CH2]C(=O)OC(N)C(=O)OCS + hydrogen atom, [H] | 420.4 |
| C-O | acetyl radical, C[C]=O + NC([O])C(=O)OCS | 421.6 |
| N-H | CC(=O)OC([NH])C(=O)OCS + hydrogen atom, [H] | 434.3 |

CC(=O)OC(N)C(=O)OCS(C)(=O)=O

| bond | radicals formed | enthalpy of homolysis (kJ/mol) |
| --- | --- | --- |
| C-S | [CH2]OC(=O)C(N)OC(C)=O + C[S](=O)=O | 292.1 |
| C-O | CC([O])=O + CS(=O)(=O)COC(=O)[CH]N | 304.2 |
| C-S | CC(=O)OC(N)C(=O)OC[S](=O)=O + methyl radical, [CH3] | 310.7 |
| C-N | CC(=O)O[CH]C(=O)OCS(C)(=O)=O + amino radical, [NH2] | 359.4 |
| C-H | CC(=O)O[C](N)C(=O)OCS(C)(=O)=O + hydrogen atom, [H] | 360.3 |
| C-O | CC(=O)OC(N)C([O])=O + [CH2]S(C)(=O)=O | 379.8 |
| C-C | CC(=O)O[CH]N + CS(=O)(=O)CO[C]=O | 382.3 |
| C-C | methyl radical, [CH3] + CS(=O)(=O)COC(=O)C(N)O[C]=O | 402.3 |
| C-H | [CH2]C(=O)OC(N)C(=O)OCS(C)(=O)=O + hydrogen atom, [H] | 417.1 |
| C-H | CC(=O)OC(N)C(=O)O[CH]S(C)(=O)=O + hydrogen atom, [H] | 425.1 |
| C-O | CC(=O)OC(N)[C]=O + CS(=O)(=O)C[O] | 429.9 |
| C-O | acetyl radical, C[C]=O + CS(=O)(=O)COC(=O)C(N)[O] | 433.4 |
| N-H | CC(=O)OC([NH])C(=O)OCS(C)(=O)=O + hydrogen atom, [H] | 438.8 |
| C-H | [CH2]S(=O)(=O)COC(=O)C(N)OC(C)=O + hydrogen atom, [H] | 439.1 |